**Computed geometry (isolated molecules, Å, at the energy minimum)**

**COC[C@@H]1C=CCC[C@@H]1c1cccs1, C12H16OS**

30
COC[C@@H]1C=CCC[C@@H]1c1cccs1
C -2.6685 -2.2313 0.8732
O -1.7513 -1.2545 1.3055
C -1.8112 -0.0997 0.4981
C -0.7001 0.8400 0.9231
C -0.7788 2.1385 0.1691
C 0.2915 2.8543 -0.1841
C 1.7001 2.4422 0.1224
C 1.7585 1.2618 1.0882
C 0.6928 0.1963 0.8029
C 0.9091 -0.5556 -0.4809
C 1.1843 -1.8941 -0.5721
C 1.3279 -2.3600 -1.9073
C 1.1504 -1.3629 -2.8215
S 0.8103 0.1346 -2.0623
H -2.4501 -2.5462 -0.1520
H -3.6954 -1.8544 0.9136
H -2.5756 -3.0849 1.5389
H -2.7849 0.3936 0.6176
H -1.7000 -0.3716 -0.5589
H -0.8599 1.0465 1.9878
H -1.7680 2.5033 -0.0864
H 0.1498 3.7761 -0.7354
H 2.2116 2.1990 -0.8129
H 2.2441 3.2895 0.5453
H 2.7494 0.8075 1.0695
H 1.5877 1.6267 2.1042
H 0.7598 -0.5660 1.5803
H 1.2671 -2.5216 0.3032
H 1.5491 -3.3820 -2.1737
H 1.2005 -1.4251 -3.8955

Rotational constants (GHz): 0.693, 0.661, 0.425

**COC[C@@H]1C=CCC[C@H]1c1cccs1, C12H16OS**

30
COC[C@@H]1C=CCC[C@H]1c1cccs1
C -2.5176 2.6457 -1.5190
O -2.3069 1.5835 -0.6197
C -0.9387 1.2573 -0.5184
C -0.7785 0.1203 0.4761
C -1.2381 0.5475 1.8429
C -0.5812 0.2688 2.9705
C 0.6695 -0.5586 3.0098
C 0.8810 -1.3059 1.7005
C 0.6746 -0.3748 0.5025
C 1.0847 -1.0192 -0.7867
C 2.1019 -0.6581 -1.6263
C 2.2232 -1.5071 -2.7626
C 1.2918 -2.5035 -2.7658
S 0.2695 -2.4126 -1.3935
H -3.5868 2.8315 -1.5594
H -2.1575 2.3917 -2.5207
H -2.0060 3.5536 -1.1841
H -0.3670 2.1322 -0.1772
H -0.5493 0.9601 -1.4996
H -1.4213 -0.6958 0.1251
H -2.1520 1.1263 1.8772
H -0.9649 0.6444 3.9114
H 0.6166 -1.2650 3.8404
H 1.5297 0.0859 3.2171
H 1.8794 -1.7426 1.6607
H 0.1652 -2.1295 1.6281
H 1.3265 0.4966 0.6377
H 2.7423 0.1901 -1.4324
H 2.9624 -1.3817 -3.5384
H 1.1476 -3.2811 -3.4960

Rotational constants (GHz): 0.742, 0.479, 0.334

**C[C@@H](O)[C@@H](O)Cc1ccc(C(F)(F)F)cc1, C11H13F3O2**

29
C[C@@H](O)[C@@H](O)Cc1ccc(C(F)(F)F)cc1
C 2.2727 2.1629 2.5429
C 2.4129 0.7094 2.1550
O 2.0461 -0.0717 3.2793
C 1.5777 0.3169 0.9419
O 1.8411 -1.0704 0.7616
C 0.0814 0.5787 1.1193
C -0.7018 0.0629 -0.0543
C -1.2809 -1.2063 -0.0274
C -1.9514 -1.7102 -1.1367
C -2.0503 -0.9397 -2.2880
C -2.7254 -1.4976 -3.5046
F -3.6866 -2.3713 -3.1887
F -3.2845 -0.5391 -4.2507
F -1.8568 -2.1463 -4.2956
C -1.4826 0.3298 -2.3329
C -0.8137 0.8221 -1.2215
H 2.9764 2.3991 3.3374
H 1.2687 2.3658 2.9111
H 2.4783 2.8129 1.6927
H 3.4549 0.5014 1.8887
H 2.0837 -0.9899 2.9953
H 1.9425 0.8792 0.0740
H 1.2848 -1.3998 0.0509
H -0.2461 0.0997 2.0418
H -0.0766 1.6527 1.2206
H -1.2138 -1.8009 0.8742
H -2.4011 -2.6918 -1.1028
H -1.5709 0.9290 -3.2273
H -0.3787 1.8126 -1.2560

Rotational constants (GHz): 1.602, 0.194, 0.187